Calculated conformers of O=C(O[C@@H]1CC[C@@]23CCC[C@H]2CC[C@H]13)[C@H](F)Sc1onnc1Cl (gas phase, atoms numbered as in the SMILES, hydrogens last, ±0.1 kcal/mol)

conformer: shape | ΔE (kcal/mol)
1: O1-C2-O3-C4 -3°; C2-O3-C4-C5 -177°; O1-C2-C15-F16 27°; C2-C15-S17-C18 53°; C15-S17-C18-O19 -101° | 0.00
2: O1-C2-O3-C4 3°; C2-O3-C4-C5 -171°; O1-C2-C15-F16 13°; C2-C15-S17-C18 50°; C15-S17-C18-O19 31° | 0.13
3: O1-C2-O3-C4 8°; C2-O3-C4-C5 -164°; O1-C2-C15-F16 -125°; C2-C15-S17-C18 60°; C15-S17-C18-O19 -105° | 0.27
4: O1-C2-O3-C4 6°; C2-O3-C4-C5 -87°; O1-C2-C15-F16 18°; C2-C15-S17-C18 41°; C15-S17-C18-O19 -89° | 1.48
5: O1-C2-O3-C4 -1°; C2-O3-C4-C5 -175°; O1-C2-C15-F16 -17°; C2-C15-S17-C18 -177°; C15-S17-C18-O19 33° | 2.13